A relaxed molecule: computed positions (Å); atoms in no particular order

22
C11H7ClF2O
C -2.85 -0.83 -1.58
C -0.31 0.31 -1.76
C -2.38 -0.33 -2.79
C -2.04 -0.75 -0.45
H -0.77 0.61 -3.84
C 0.07 -0.09 0.66
C 1.94 0.34 1.71
H 1.28 -0.15 3.71
O 1.36 0.33 0.48
H -3.83 -1.27 -1.52
C -0.76 -0.18 -0.53
C 3.36 0.78 1.75
H 0.67 0.76 -1.83
C -1.11 0.23 -2.89
F 3.85 0.55 2.99
C 1.07 -0.07 2.66
H 3.99 0.26 1.02
H -2.40 -1.14 0.49
Cl -3.38 -0.43 -4.19
F 3.46 2.11 1.50
H -1.07 -0.69 2.42
C -0.15 -0.35 1.98

Bonds of each atom but hydrogen, with their lengths:
C1: C3 1.39, C4 1.39, H10 1.08
C2: C11 1.40, H13 1.08, C14 1.39
C3: C1 1.39, C14 1.39, Cl19 1.72
C4: C1 1.39, C11 1.40, H18 1.08
C6: O9 1.37, C11 1.45, C22 1.36
C7: O9 1.36, C12 1.49, C16 1.35
O9: C6 1.37, C7 1.36
C11: C2 1.40, C4 1.40, C6 1.45
C12: C7 1.49, F15 1.35, H17 1.10, F20 1.36
C14: C2 1.39, C3 1.39, H5 1.08
F15: C12 1.35
C16: C7 1.35, H8 1.07, C22 1.42
Cl19: C3 1.72
F20: C12 1.36
C22: C6 1.36, C16 1.42, H21 1.07

Aromatic bonds: C1:C3, C1:C4, C2:C11, C2:C14, C3:C14, C4:C11, C6:O9, C6:C22, C7:O9, C7:C16, C16:C22

SMILES: FC(F)c1ccc(-c2ccc(Cl)cc2)o1

Atoms in the order of the SMILES: F15, C12, F20, C7, C16, C22, C6, C11, C2, C14, C3, Cl19, C1, C4, O9